Vibrations (calculated, isolated molecules, harmonic)

Nc1c(F)cccc1CN[C@H]1C[C@H]2CCCC[C@H]2O1, C15H21FN2O:

Frequencies (harmonic, cm-1): 21, 29, 38, 63, 99, 137, 144, 186, 218, 235, 275, 291, 310, 313, 351, 378, 415, 464, 471, 488, 491, 501, 536, 552, 562, 575, 614, 628, 686, 692, 708, 758, 775, 785, 788, 830, 861, 867, 892, 906, 911, 936, 949, 965, 969, 1008, 1014, 1033, 1047, 1072, 1085, 1090, 1102, 1105, 1129, 1146, 1165, 1167, 1191, 1210, 1211, 1239, 1262, 1265, 1269, 1281, 1290, 1300, 1319, 1328, 1334, 1339, 1358, 1363, 1366, 1375, 1380, 1386, 1395, 1405, 1421, 1490, 1492, 1498, 1503, 1510, 1512, 1519, 1523, 1530, 1631, 1650, 1681, 2970, 3009, 3026, 3029, 3029, 3041, 3042, 3050, 3051, 3072, 3076, 3083, 3097, 3102, 3116, 3179, 3203, 3218, 3512, 3515, 3647
Zero-point energy: 218.3 kcal/mol
Entropy at 298.15 K (vibrations below 60 cm^-1 counted as 60): 542.0 J/(mol K)
Rotational constants (GHz): 0.900, 0.168, 0.158

CN(C)[C@H](C(=O)c1ccc(C#N)cc1N)N1CCC1, C14H18N4O:

Frequencies (harmonic, cm-1): 23, 37, 63, 86, 86, 103, 130, 139, 150, 165, 188, 232, 249, 252, 264, 274, 282, 339, 355, 357, 411, 414, 436, 480, 491, 505, 536, 560, 618, 634, 650, 681, 708, 728, 745, 795, 835, 842, 869, 876, 885, 944, 947, 976, 1022, 1026, 1033, 1063, 1074, 1079, 1104, 1128, 1141, 1151, 1176, 1188, 1191, 1216, 1228, 1236, 1263, 1270, 1274, 1293, 1319, 1325, 1332, 1339, 1366, 1376, 1402, 1442, 1458, 1471, 1490, 1494, 1507, 1507, 1509, 1524, 1530, 1534, 1568, 1621, 1664, 1675, 2281, 2944, 2972, 2975, 2993, 3005, 3078, 3085, 3087, 3097, 3113, 3128, 3142, 3158, 3188, 3206, 3220, 3551, 3724
Zero-point energy: 192.8 kcal/mol
Entropy at 298.15 K (vibrations below 60 cm^-1 counted as 60): 577.2 J/(mol K)
Rotational constants (GHz): 0.591, 0.244, 0.211

O=[N+]([O-])[C@H](OB(O)c1cc[nH]n1)[C@@H]1CCCc2ccccc2CC1, C16H20BN3O4:

Frequencies (harmonic, cm-1): 12, 17, 28, 39, 52, 63, 83, 111, 121, 151, 163, 165, 192, 199, 213, 274, 297, 321, 332, 365, 376, 406, 415, 428, 444, 496, 520, 542, 543, 563, 575, 584, 606, 639, 647, 679, 717, 728, 745, 755, 769, 776, 779, 807, 834, 856, 867, 883, 885, 900, 917, 937, 948, 963, 977, 992, 997, 1010, 1036, 1047, 1064, 1066, 1068, 1094, 1101, 1125, 1144, 1164, 1175, 1178, 1192, 1203, 1226, 1231, 1245, 1250, 1258, 1298, 1320, 1329, 1338, 1339, 1345, 1356, 1360, 1373, 1376, 1384, 1392, 1394, 1405, 1414, 1429, 1479, 1484, 1488, 1490, 1492, 1498, 1499, 1517, 1531, 1562, 1611, 1628, 1653, 3018, 3032, 3033, 3037, 3040, 3055, 3065, 3072, 3079, 3082, 3092, 3106, 3163, 3166, 3189, 3204, 3264, 3282, 3677, 3811
Zero-point energy: 225.6 kcal/mol
Entropy at 298.15 K (vibrations below 60 cm^-1 counted as 60): 632.5 J/(mol K)
Rotational constants (GHz): 0.481, 0.126, 0.110

CC(=O)CC(=N)CN, C5H10N2O:

Frequencies (harmonic, cm-1): 54, 67, 100, 168, 178, 204, 266, 348, 420, 474, 506, 567, 651, 797, 800, 866, 914, 947, 996, 1025, 1063, 1080, 1119, 1170, 1187, 1252, 1293, 1334, 1374, 1397, 1437, 1472, 1484, 1485, 1491, 1663, 1707, 1771, 3014, 3042, 3069, 3073, 3114, 3144, 3165, 3411, 3526, 3616
Zero-point energy: 96.2 kcal/mol
Entropy at 298.15 K (vibrations below 60 cm^-1 counted as 60): 398.5 J/(mol K)
Rotational constants (GHz): 3.434, 1.280, 1.106

Cc1ccc(CNC(=O)[C@H](N)C(=O)O)cc1, C11H14N2O3:

Frequencies (harmonic, cm-1): 7, 14, 28, 36, 71, 100, 125, 167, 232, 251, 266, 291, 336, 337, 369, 407, 414, 440, 476, 504, 566, 592, 640, 651, 684, 725, 736, 763, 802, 829, 854, 860, 866, 885, 899, 952, 963, 993, 1003, 1036, 1044, 1066, 1100, 1132, 1148, 1197, 1204, 1233, 1246, 1256, 1266, 1281, 1307, 1333, 1355, 1384, 1391, 1418, 1446, 1485, 1488, 1494, 1504, 1555, 1584, 1626, 1666, 1667, 1701, 1835, 3037, 3041, 3072, 3107, 3128, 3129, 3165, 3170, 3183, 3187, 3364, 3493, 3549, 3600
Zero-point energy: 154.1 kcal/mol
Entropy at 298.15 K (vibrations below 60 cm^-1 counted as 60): 525.2 J/(mol K)
Rotational constants (GHz): 0.922, 0.264, 0.244